Heats of reaction (calculated, isolated molecules, 298.15 K, ±0.8 kcal/mol)

| reaction | type | ΔH (kcal/mol) |
| --- | --- | --- |
| N#Cc1ccc(C2C(=O)C2Cl)cc1 + Cl -> N#Cc1ccc(C2CC2=O)cc1 + ClCl | reverse of the chlorination of a saturated carbon | 24.6 |